Calculated geometry of CC=C=Cc1ccc(C)cc1, C11H12 (gas phase, Å, at the energy minimum):

23
CC=C=Cc1ccc(C)cc1
H -3.3045 4.0976 1.1559
C 0.8408 -0.3705 -1.7320
H 1.7818 -2.1697 -2.4158
H -0.1629 2.0820 -1.8674
C 0.2408 -0.3125 0.5880
H -0.1939 0.2073 1.4317
H 0.8767 0.1013 -2.7057
C -0.2560 1.6735 -0.8666
H 2.9274 -3.5895 0.2391
H -3.3915 2.4126 0.6270
H -3.0539 2.8038 2.3181
C 1.9043 -3.6539 -0.1340
C -1.4002 3.1258 0.9914
C 0.7527 -1.5903 0.7469
H 1.3272 -4.2296 0.5878
H -0.7798 3.7835 1.5923
C 0.2783 0.3193 -0.6588
C 1.3198 -2.2833 -0.3262
H 0.7127 -2.0629 1.7202
H 1.9278 -4.2060 -1.0717
C 1.3521 -1.6533 -1.5669
C -2.8740 3.1048 1.2860
C -0.8255 2.4099 0.0607

Rotational constants (GHz): 3.226, 0.489, 0.438